A relaxed molecule: computed positions (Å); atoms in the order of the SMILES, hydrogens last

C#CC/C=C\C=N\C(=O)O

| atom | x (Å) | y (Å) | z (Å) |
| --- | --- | --- | --- |
| C1 | 1.803 | 2.895 | -2.271 |
| C2 | 0.866 | 2.286 | -1.822 |
| C3 | -0.268 | 1.560 | -1.250 |
| C4 | -0.263 | 1.644 | 0.251 |
| C5 | -0.308 | 0.620 | 1.116 |
| C6 | -0.350 | -0.780 | 0.747 |
| N7 | -0.396 | -1.682 | 1.657 |
| C8 | -0.482 | -2.998 | 1.161 |
| O9 | -1.039 | -3.348 | 0.150 |
| O10 | 0.118 | -3.842 | 2.008 |
| H11 | 2.630 | 3.425 | -2.674 |
| H12 | -1.193 | 2.007 | -1.623 |
| H13 | -0.254 | 0.531 | -1.600 |
| H14 | -0.224 | 2.649 | 0.651 |
| H15 | -0.310 | 0.817 | 2.180 |
| H16 | -0.344 | -1.063 | -0.305 |
| H17 | 0.014 | -4.721 | 1.626 |